One bond to hydrogen stretched or pressed: calculated positions (Å) and forces (eV/Å, ±0.009); atoms in the order of the SMILES, hydrogens last

molecule                           bond     relaxed length (Å)  length (Å)  force on H, away from its neighbour (eV/Å)  energy above the relaxed shape (eV)
C/N=C(/CC(=O)O)NC(C)=O             C10–H19  1.083               0.998       3.819                                       0.152
C/N=C(/C=O)CC#N                    C1–H11   1.091               1.309       -3.928                                      0.524
CP(C)CC#CC1CCC1                    C1–H11   1.089               1.198       -2.651                                      0.160
O=C(CO)CC(=O)c1ccc(F)cc1           C14–H23  1.080               1.189       -2.839                                      0.171
C=C[C@@H](Br)OC(=O)Cc1ccc(C#N)cc1  C1–H17   1.078               0.992       3.914                                       0.155
C=CO[C@@H](/C=C/CCl)c1ccc(Cl)cc1   C11–H25  1.081               1.189       -2.830                                      0.170
O=C(O)CNC(=O)N[N+](=O)[O-]         O3–H12   0.966               0.850       8.731                                       0.439

## C/N=C(/CC(=O)O)NC(C)=O

atom x y z Fx Fy Fz
C1 0.565 2.567 -1.236 -0.015 0.008 0.022
N2 0.185 2.164 0.106 0.011 0.009 -0.016
C3 -0.157 0.953 0.297 -0.006 -0.005 0.017
C4 -0.547 0.528 1.679 -0.034 -0.020 -0.008
C5 0.401 -0.492 2.249 0.053 -0.006 -0.037
O6 1.462 -0.806 1.776 -0.038 0.004 0.021
O7 -0.065 -0.995 3.404 -0.014 -0.004 0.021
N8 -0.174 -0.001 -0.727 -0.017 0.000 0.011
C9 -0.565 -1.326 -0.661 0.079 0.090 -0.050
C10 -0.264 -2.106 -1.915 2.071 2.976 0.047
O11 -1.086 -1.824 0.312 -0.021 -0.031 0.010
H12 0.798 3.627 -1.232 -0.002 0.002 -0.005
H13 1.457 2.033 -1.581 0.013 -0.005 -0.007
H14 -0.241 2.401 -1.958 0.002 -0.003 0.000
H15 -1.552 0.114 1.712 0.025 0.014 0.004
H16 -0.508 1.418 2.303 -0.002 0.012 0.006
H17 0.596 -1.626 3.713 0.006 0.003 -0.011
H18 0.227 0.293 -1.600 0.004 -0.008 0.006
H19 -0.834 -2.925 -1.929 -2.187 -3.130 -0.055
H20 0.784 -2.406 -1.895 0.034 0.060 0.002
H21 -0.436 -1.518 -2.815 0.037 0.035 0.021

## C/N=C(/C=O)CC#N

atom x y z Fx Fy Fz
C1 -1.853 -0.419 0.218 0.192 -1.749 2.795
N2 -0.986 0.724 0.426 -0.185 -0.210 0.155
C3 0.221 0.687 0.030 0.078 -0.016 -0.043
C4 1.023 1.919 0.305 -0.002 -0.026 -0.030
O5 2.177 2.040 -0.027 0.003 0.001 0.002
C6 0.933 -0.443 -0.689 0.022 -0.003 0.009
C7 0.952 -1.665 0.111 0.004 -0.005 0.007
N8 0.937 -2.621 0.760 0.006 -0.005 0.004
H9 -2.869 -0.061 0.088 -0.010 -0.098 0.184
H10 -1.573 -1.041 -0.633 0.030 -0.128 0.141
H11 -1.818 -1.163 1.294 -0.105 2.219 -3.240
H12 0.463 2.704 0.831 -0.015 0.018 0.013
H13 1.955 -0.128 -0.894 -0.019 -0.002 0.003
H14 0.443 -0.654 -1.640 0.000 0.004 -0.002

## CP(C)CC#CC1CCC1

atom x y z Fx Fy Fz
C1 -1.058 -0.050 -2.671 0.078 -2.184 -0.926
P2 0.474 0.853 -3.121 0.027 -0.059 -0.035
C3 0.242 2.352 -2.089 -0.023 0.010 -0.007
C4 1.705 -0.068 -2.068 0.004 -0.007 -0.034
C5 1.338 -0.212 -0.669 -0.033 -0.009 0.100
C6 0.980 -0.298 0.484 0.035 0.004 -0.086
C7 0.541 -0.440 1.861 -0.030 -0.007 -0.006
C8 0.039 -1.823 2.352 -0.021 -0.006 -0.015
C9 -1.005 -1.082 3.214 -0.009 -0.021 -0.036
C10 -0.838 0.136 2.280 0.005 0.017 -0.003
H11 -1.026 -1.156 -3.131 -0.086 2.445 1.020
H12 -1.912 0.471 -3.106 0.003 -0.096 -0.041
H13 -1.187 -0.113 -1.590 0.006 -0.097 -0.022
H14 1.145 2.961 -2.118 -0.015 -0.018 -0.002
H15 0.012 2.098 -1.054 0.001 0.002 0.013
H16 -0.574 2.942 -2.506 0.012 -0.009 0.007
H17 1.841 -1.049 -2.530 -0.002 0.019 0.005
H18 2.657 0.458 -2.163 -0.002 -0.002 -0.002
H19 1.309 -0.071 2.541 0.018 0.012 0.011
H20 -0.435 -2.360 1.531 0.008 0.007 0.010
H21 0.758 -2.473 2.844 0.007 -0.003 0.007
H22 -1.995 -1.522 3.302 -0.006 -0.002 0.003
H23 -0.617 -0.873 4.209 0.008 0.014 0.029
H24 -0.856 1.133 2.712 0.002 -0.006 -0.001
H25 -1.533 0.090 1.443 0.008 -0.005 0.007

## O=C(CO)CC(=O)c1ccc(F)cc1

atom x y z Fx Fy Fz
O1 -2.482 0.163 -0.650 -0.006 -0.016 -0.015
C2 -1.989 1.071 -0.016 -0.021 0.017 0.027
C3 -2.678 1.604 1.215 0.052 0.002 -0.012
O4 -3.827 0.874 1.520 -0.034 -0.031 -0.004
C5 -0.669 1.705 -0.392 0.019 0.024 -0.009
C6 0.458 1.084 0.433 -0.009 0.046 0.031
O7 0.789 1.610 1.476 -0.024 0.002 -0.028
C8 1.108 -0.157 -0.057 0.063 0.042 0.096
C9 0.596 -0.899 -1.123 0.028 -0.015 0.021
C10 1.224 -2.070 -1.528 -0.026 -0.008 -0.027
C11 2.368 -2.468 -0.862 0.006 -0.018 -0.003
F12 2.982 -3.591 -1.252 -0.007 0.018 0.005
C13 2.904 -1.754 0.199 0.053 0.045 0.084
C14 2.261 -0.597 0.602 0.915 1.399 2.013
H15 -2.916 2.658 1.027 -0.001 0.000 0.003
H16 -1.963 1.582 2.044 -0.010 0.005 -0.012
H17 -3.937 0.235 0.803 0.008 0.018 0.016
H18 -0.683 2.763 -0.138 0.000 -0.022 -0.005
H19 -0.508 1.573 -1.459 -0.001 0.001 0.013
H20 -0.312 -0.592 -1.620 -0.013 0.006 -0.007
H21 0.839 -2.669 -2.339 0.007 0.005 0.002
H22 3.798 -2.111 0.687 0.002 -0.006 -0.006
H23 2.673 0.043 1.515 -1.002 -1.513 -2.184

## C=C[C@@H](Br)OC(=O)Cc1ccc(C#N)cc1

atom x y z Fx Fy Fz
C1 -2.538 -1.231 -0.060 1.588 3.406 -0.249
C2 -3.192 -0.229 -0.643 0.073 0.080 0.003
C3 -2.638 1.139 -0.809 -0.021 0.003 0.011
Br4 -3.854 2.437 0.033 0.003 0.002 -0.001
O5 -1.379 1.232 -0.205 0.022 -0.002 0.011
C6 -0.503 2.116 -0.754 -0.031 -0.012 0.003
O7 -0.746 2.789 -1.714 0.013 0.008 -0.014
C8 0.790 2.113 0.025 -0.009 0.015 -0.002
C9 1.311 0.720 0.255 0.012 -0.004 0.006
C10 1.111 0.074 1.474 -0.009 -0.019 -0.001
C11 1.552 -1.227 1.666 0.018 0.010 -0.032
C12 2.202 -1.896 0.627 -0.018 0.003 0.037
C13 2.658 -3.243 0.818 -0.001 0.022 -0.003
N14 3.025 -4.330 0.971 0.004 -0.019 0.003
C15 2.411 -1.257 -0.595 0.027 -0.014 -0.049
C16 1.968 0.045 -0.773 -0.014 -0.001 0.017
H17 -2.955 -2.129 0.007 -1.644 -3.542 0.268
H18 -1.547 -1.097 0.349 0.006 0.063 -0.020
H19 -4.185 -0.366 -1.049 -0.009 -0.009 0.002
H20 -2.589 1.469 -1.842 -0.004 0.001 -0.017
H21 0.593 2.604 0.979 0.002 -0.001 0.003
H22 1.498 2.720 -0.534 0.005 -0.002 -0.001
H23 0.598 0.589 2.274 0.001 0.001 -0.002
H24 1.398 -1.727 2.611 -0.004 -0.008 0.012
H25 2.918 -1.780 -1.394 -0.013 0.015 0.024
H26 2.128 0.540 -1.722 0.006 0.006 -0.010

## C=CO[C@@H](/C=C/CCl)c1ccc(Cl)cc1

atom x y z Fx Fy Fz
C1 -2.828 -1.433 0.437 -0.017 -0.023 0.004
C2 -1.782 -2.188 0.769 -0.001 0.010 0.003
O3 -0.485 -1.808 0.915 0.017 0.020 -0.004
C4 -0.205 -0.419 0.770 0.018 -0.019 -0.016
C5 1.166 -0.205 1.332 -0.038 0.010 0.011
C6 1.419 0.628 2.340 0.018 -0.002 0.004
C7 2.786 0.851 2.880 -0.013 0.002 -0.002
Cl8 3.263 2.572 2.690 -0.001 0.001 -0.004
C9 -0.257 0.024 -0.677 -0.008 -0.008 -0.003
C10 -0.543 1.352 -0.981 -0.026 0.136 0.006
C11 -0.552 1.795 -2.298 -0.548 2.498 -0.535
C12 -0.270 0.891 -3.313 -0.014 0.110 -0.071
Cl13 -0.285 1.429 -4.958 0.004 -0.012 -0.009
C14 0.023 -0.436 -3.031 -0.011 0.004 0.019
C15 0.028 -0.864 -1.709 0.016 -0.047 0.004
H16 -2.759 -0.384 0.199 0.004 0.013 -0.001
H17 -3.796 -1.904 0.384 0.002 0.003 0.000
H18 -1.880 -3.245 0.973 0.001 -0.001 -0.004
H19 -0.931 0.156 1.353 -0.008 0.006 0.005
H20 1.967 -0.755 0.853 0.022 -0.015 -0.013
H21 0.614 1.183 2.807 -0.004 0.004 0.004
H22 2.839 0.647 3.946 -0.002 0.002 0.003
H23 3.526 0.256 2.356 0.005 -0.003 -0.002
H24 -0.759 2.052 -0.184 0.001 -0.015 -0.005
H25 -0.800 2.927 -2.562 0.591 -2.698 0.618
H26 0.236 -1.122 -3.837 0.000 0.003 -0.004
H27 0.242 -1.899 -1.479 -0.007 0.021 -0.005

## O=C(O)CNC(=O)N[N+](=O)[O-]

atom x y z Fx Fy Fz
O1 1.828 1.819 -0.367 0.092 -0.045 0.066
C2 2.150 0.898 0.335 -0.251 -0.161 -0.004
O3 3.359 0.768 0.896 -4.673 -6.711 2.280
C4 1.259 -0.257 0.702 -0.030 0.022 -0.055
N5 -0.016 -0.076 0.060 0.030 -0.032 0.030
C6 -0.955 -1.015 0.215 -0.004 0.013 0.000
O7 -0.838 -2.029 0.871 0.003 -0.009 0.002
N8 -2.194 -0.825 -0.440 -0.004 -0.021 0.000
N9 -2.636 0.215 -1.216 -0.031 0.000 0.008
O10 -1.871 1.138 -1.441 0.006 0.014 -0.013
O11 -3.778 0.108 -1.617 0.019 0.002 0.001
H12 3.814 1.446 0.660 4.839 6.891 -2.319
H13 1.734 -1.188 0.393 0.008 0.005 0.001
H14 1.162 -0.299 1.787 0.001 0.003 0.021
H15 -0.183 0.741 -0.507 -0.007 0.024 -0.019
H16 -2.896 -1.533 -0.299 0.002 0.005 0.001